Calculated conformers (gas phase, atoms numbered as in the SMILES, hydrogens last, ±0.4 kJ/mol)

c1ccc(O[C@@H]2CNC[C@@H]3CSS[C@@H]32)nc1:

{"conformer": "1", "shape": "C3-C4-O5-C6 -179°; C4-O5-C6-C7 -161°; O5 on C6 equatorial; C11 on C10 equatorial; S13 on C14 axial", "delta_e_kj_per_mol": 0.0}
{"conformer": "2", "shape": "C3-C4-O5-C6 179°; C4-O5-C6-C7 -81°; O5 on C6 equatorial; C11 on C10 equatorial; S13 on C14 axial", "delta_e_kj_per_mol": 2.5}
{"conformer": "3", "shape": "C3-C4-O5-C6 178°; C4-O5-C6-C7 -157°", "delta_e_kj_per_mol": 13.5}
{"conformer": "4", "shape": "C3-C4-O5-C6 180°; C4-O5-C6-C7 -76°", "delta_e_kj_per_mol": 15.7}
{"conformer": "5", "shape": "C3-C4-O5-C6 -177°; C4-O5-C6-C7 -83°", "delta_e_kj_per_mol": 16.6}

c1ccc(O[C@@H]2CNC[C@H]3CSS[C@@H]32)nc1:

{"conformer": "1", "shape": "C3-C4-O5-C6 -179°; C4-O5-C6-C7 -153°; O5 on C6 axial; C11 on C10 equatorial; S13 on C14 equatorial", "delta_e_kj_per_mol": 0.0}
{"conformer": "2", "shape": "C3-C4-O5-C6 -178°; C4-O5-C6-C7 -84°; O5 on C6 axial; C11 on C10 equatorial; S13 on C14 equatorial", "delta_e_kj_per_mol": 1.7}
{"conformer": "3", "shape": "C3-C4-O5-C6 161°; C4-O5-C6-C7 59°; O5 on C6 axial; C11 on C10 equatorial; S13 on C14 equatorial; hydrogen bond N8-H···N15 2.12 Å", "delta_e_kj_per_mol": 27.6}
{"conformer": "4", "shape": "C3-C4-O5-C6 156°; C4-O5-C6-C7 60°; O5 on C6 axial; C11 on C10 equatorial; S13 on C14 equatorial; hydrogen bond N8-H···N15 2.12 Å", "delta_e_kj_per_mol": 27.6}
{"conformer": "5", "shape": "C3-C4-O5-C6 -178°; C4-O5-C6-C7 -76°", "delta_e_kj_per_mol": 32.4}